Computed deprotonation enthalpies (isolated molecules, 298.15 K, from a machine-learned potential, ±2 kJ/mol):

**COc1ccc(CO)cn1**

ion formed: atom; deprotonation enthalpy (kJ/mol)
- COc1ccc(C[O-])cn1: O; 1534.5

**C=CCNS(=O)(=O)c1cccc(S(C)(=O)=O)c1**

- C=CC[N-]S(=O)(=O)c1cccc(S(C)(=O)=O)c1: N; 1394.4
- C=CCNS(=O)(=O)c1cccc(S([CH2-])(=O)=O)c1: C; 1481.3

**C=CCCC(=O)N=[N+]=[N-]**

- C=CC[CH-]C(=O)N=[N+]=[N-]: C; 1479.2

**NCNC(=O)Cc1ccccc1**

- NC[N-]C(=O)Cc1ccccc1: N; 1485.9
- NCNC(=O)[CH-]c1ccccc1: C; 1496.3
- [NH-]CNC(=O)Cc1ccccc1: N; 1597.4

**O=C(C[SiH3])Cc1ccccc1**

- O=C([CH-]c1ccccc1)C[SiH3]: C; 1444.8
- O=C([CH-][SiH3])Cc1ccccc1: C; 1465.0

**CCc1cccc2cc(C(=O)OC)[nH]c12**

- CCc1cccc2cc(C(=O)OC)[n-]c12: N; 1436.9